# Calculated tautomers (isolated molecules, 298.15 K, ±0.4 kcal/mol)

{"tautomer_a": "O=CCOC(O)=NCCl", "tautomer_b": "O=CCOC(=O)NCCl", "delta_h_a_to_b_kcal_per_mol": -19.7, "delta_g_a_to_b_kcal_per_mol": -19.7, "b_at_equilibrium": ">99"}
{"tautomer_a": "O=C(NCCl)OC=CO", "tautomer_b": "O=CCOC(=O)NCCl", "delta_h_a_to_b_kcal_per_mol": -7.6, "delta_g_a_to_b_kcal_per_mol": -7.9, "b_at_equilibrium": ">99"}
{"tautomer_a": "OC=COC(O)=NCCl", "tautomer_b": "O=CCOC(=O)NCCl", "delta_h_a_to_b_kcal_per_mol": -25.7, "delta_g_a_to_b_kcal_per_mol": -26.7, "b_at_equilibrium": ">99"}